**Conformers (calculated, isolated molecules, atoms numbered as in the SMILES, hydrogens last, machine-learned potential, ±0.1 kcal/mol)**

CP(C)NS(=O)(=O)[C@H](n1nnnc1Cl)[N+](=O)[O-]:

conformer: shape, relative energy (kcal/mol)
1: C1-P2-N4-S5 -51°; P2-N4-S5-O6 -139°; N4-S5-C8-N9 68°; S5-C8-N9-N10 -36°; S5-C8-N15-O16 -81°, 0.00
2: C1-P2-N4-S5 148°; P2-N4-S5-O6 21°; N4-S5-C8-N9 58°; S5-C8-N9-N10 -80°; S5-C8-N15-O16 -158°, 1.11
3: C1-P2-N4-S5 107°; P2-N4-S5-O6 179°; N4-S5-C8-N9 -153°; S5-C8-N9-N10 127°; S5-C8-N15-O16 -63°, 2.14
4: C1-P2-N4-S5 123°; P2-N4-S5-O6 -152°; N4-S5-C8-N9 100°; S5-C8-N9-N10 123°; S5-C8-N15-O16 -65°, 3.08
5: C1-P2-N4-S5 -59°; P2-N4-S5-O6 19°; N4-S5-C8-N9 -24°; S5-C8-N9-N10 126°; S5-C8-N15-O16 -62°, 3.09

O=S(=O)(N[C@H]1CNc2nsnc21)c1ccccc1F:

1: O1-S2-N4-C5 -45°; S2-N4-C5-C6 159°; O1-S2-C13-C14 -11°, 0.00
2: O1-S2-N4-C5 41°; S2-N4-C5-C6 -65°; O1-S2-C13-C14 11°, 0.10
3: O1-S2-N4-C5 -47°; S2-N4-C5-C6 85°; O1-S2-C13-C14 -10°, 0.38